Bond dissociation enthalpies of OCN=CCCl, calculated (isolated molecules, 298.15 K, from a machine-learned potential, ±1.8 kJ/mol)

bond,radicals formed,bond dissociation enthalpy (kJ/mol)
C-Cl,[CH2]C=NCO + [Cl] (chlorine atom),304.6
C-N,[CH2]O + [N]=CCCl,322.0
C-H,O[CH]N=CCCl + [H] (hydrogen atom),324.9
C-O,[OH] (hydroxyl radical) + [CH2]N=CCCl,357.4
C-H,OCN=C[CH]Cl + [H] (hydrogen atom),364.8
C-C,[CH]=NCO + [CH2]Cl,371.7
C-H,OCN=[C]CCl + [H] (hydrogen atom),417.5
O-H,[O]CN=CCCl + [H] (hydrogen atom),440.1